Distorted molecules, calculated positions (Å) and forces (eV/Å, ±0.009). Atoms in the order of the SMILES, hydrogens last

C/N=C(\C=O)CCC(=O)O

Energy above the relaxed shape: 0.585 eV

Positions:
C1 1.139 1.175 -1.870
N2 0.676 0.374 -0.753
C3 -0.359 -0.367 -0.801
C4 -1.259 -0.543 -1.989
O5 -2.158 -1.352 -1.987
C6 -0.762 -1.157 0.415
C7 0.155 -0.917 1.595
C8 0.148 0.417 2.127
O9 -0.870 1.240 1.930
O10 1.123 0.829 2.859
H11 1.060 2.221 -1.580
H12 2.196 0.961 -2.012
H13 0.625 1.031 -2.820
H14 -1.085 0.091 -2.869
H15 -0.779 -2.215 0.153
H16 -1.788 -0.892 0.669
H17 -0.122 -1.573 2.423
H18 1.194 -1.122 1.352
H19 0.956 1.726 3.173

Forces:
C1 0.000 -0.016 0.004
N2 0.020 -0.036 0.003
C3 0.024 0.026 -0.010
C4 0.007 0.033 -0.001
O5 -0.004 -0.014 0.009
C6 -0.073 0.193 0.005
C7 0.726 -1.538 -0.219
C8 -6.693 5.805 -1.204
O9 4.103 -3.504 0.724
O10 2.095 -0.431 0.980
H11 -0.004 0.006 0.002
H12 -0.004 0.005 -0.001
H13 0.002 0.000 0.008
H14 -0.003 -0.012 0.022
H15 0.047 -0.001 0.047
H16 0.023 0.023 0.018
H17 0.040 -0.127 -0.029
H18 0.081 -0.367 -0.117
H19 -0.385 -0.045 -0.240

C=C(C)C[C@@H](O)[C@@H](O)CF

Energy above the relaxed shape: 2.016 eV

Positions:
C1 1.163 -2.637 0.227
C2 1.251 -1.398 0.543
C3 2.503 -0.643 0.830
C4 -0.044 -0.630 0.896
C5 -0.218 0.391 -0.402
O6 -0.389 -0.464 -1.545
C7 -1.563 1.062 -0.140
O8 -1.414 1.839 1.005
C9 -1.878 2.104 -1.377
F10 -3.029 2.658 -1.119
H11 2.205 -3.188 0.052
H12 0.290 -3.206 0.112
H13 2.628 0.222 0.179
H14 3.434 -1.322 0.583
H15 2.634 -0.244 1.891
H16 -0.921 -1.282 0.986
H17 -0.016 -0.037 1.701
H18 0.581 1.020 -0.427
H19 0.201 -1.188 -1.556
H20 -2.415 0.384 0.020
H21 -2.152 2.455 1.081
H22 -2.033 1.407 -2.214
H23 -1.013 2.643 -1.490

Forces:
C1 4.253 -3.785 -1.407
C2 -1.830 3.597 3.205
C3 2.745 -0.836 0.037
C4 0.905 -0.913 -5.218
C5 -4.002 -5.344 2.189
O6 -1.166 2.433 -0.240
C7 0.012 2.346 -2.375
O8 0.276 0.639 1.148
C9 0.360 -7.138 0.937
F10 -2.260 2.542 0.681
H11 -2.444 0.887 0.219
H12 -1.068 -0.467 -0.077
H13 -0.166 0.107 -0.050
H14 -1.700 1.242 0.623
H15 -0.528 -0.791 -1.295
H16 0.233 0.115 -0.428
H17 0.640 2.018 3.184
H18 2.118 1.947 -0.406
H19 1.198 -0.980 0.441
H20 0.468 -0.217 -0.592
H21 0.120 -0.241 -0.129
H22 0.361 0.530 -0.200
H23 1.477 2.304 -0.246